Calculated geometry (isolated molecules, Å, at the energy minimum):

CC(=O)/C=C/[C@@H](O)[C@H]1CO1, C7H10O3:

20
CC(=O)/C=C/[C@@H](O)[C@H]1CO1
H -1.04 0.75 -1.12
C 1.57 -1.61 0.49
C -0.97 0.81 -0.04
H -0.39 -0.10 1.74
H 3.37 -2.86 0.21
C -1.48 2.02 0.65
H 0.76 -1.01 -1.68
H -1.25 3.45 -0.93
C 2.49 -2.45 -0.28
H -2.39 3.94 0.36
H -0.44 -2.30 0.47
O 0.01 -1.51 -1.33
O -1.46 2.14 1.86
C -0.43 -0.19 0.66
C -2.03 3.11 -0.24
H 1.79 -1.42 1.53
O 2.50 -1.02 -0.42
C 0.12 -1.45 0.07
H -2.84 2.71 -0.86
H 2.11 -2.98 -1.14

Rotational constants (GHz): 3.250, 0.582, 0.557

CC(=O)/C=C\[C@@H](O)[N+](=O)[O-], C5H7NO4:

17
CC(=O)/C=C\[C@@H](O)[N+](=O)[O-]
H -3.44 -0.74 -0.45
H -2.88 -0.71 1.24
O 1.12 2.69 -0.40
H 1.78 -0.70 1.33
C 1.11 -0.40 0.54
H -2.56 -2.12 0.26
C -2.65 -1.04 0.23
H 0.31 0.52 -1.72
C -0.18 -0.76 0.66
H 2.84 0.13 -0.57
N 1.86 1.85 0.07
H -0.42 -1.36 1.53
O 2.64 2.00 1.00
C -1.34 -0.45 -0.21
C 1.80 0.41 -0.53
O 1.28 0.42 -1.78
O -1.27 0.25 -1.21

Rotational constants (GHz): 2.548, 0.825, 0.777

CC(=O)/C=C/[C@@H](O)[Si](C)(C)C, C8H16O2Si:

27
CC(=O)/C=C/[C@@H](O)[Si](C)(C)C
Si 1.66 0.57 -0.40
H -0.72 -1.39 -1.14
C -0.13 0.72 -1.06
H 3.63 2.04 -0.69
C 2.37 -1.03 -1.04
H -4.49 -0.85 1.28
C -1.91 -0.45 0.27
H 3.41 -1.13 -0.74
H -1.54 2.06 -0.88
H 2.34 -1.07 -2.13
H 1.83 -1.89 -0.65
O -0.63 1.96 -0.57
H 2.64 2.02 -2.15
H 1.03 -0.26 1.84
H -3.34 -1.15 2.56
O -2.38 -2.76 0.10
H -4.20 -2.52 1.81
H 2.60 0.55 1.88
C -0.95 -0.45 -0.66
C -3.74 -1.56 1.63
C -2.65 -1.69 0.61
H -2.17 0.46 0.80
C 1.59 0.59 1.46
H 2.12 2.96 -0.75
H -0.06 0.74 -2.15
H 1.11 1.50 1.81
C 2.60 2.03 -1.06

Rotational constants (GHz): 1.659, 0.459, 0.426

CC(=O)/C=C/[C@@H](O)c1ccc(F)cc1, C11H11FO2:

25
CC(=O)/C=C/[C@@H](O)c1ccc(F)cc1
C 1.17 0.11 0.92
H 0.63 2.56 0.84
H -0.88 -0.07 1.53
C 0.43 -1.13 2.86
O 0.14 2.16 0.11
C 0.00 0.24 -1.26
H -3.94 0.50 -2.24
C 0.84 0.99 -0.27
C 0.14 -0.34 1.75
H 0.43 -0.68 -1.66
C -1.96 -0.20 -2.66
H -1.66 1.53 -1.30
C -3.29 0.36 -3.11
H 3.28 0.12 0.57
C 1.75 -1.47 3.11
C 2.79 -1.03 2.30
O -1.53 -1.25 -3.09
H 1.78 1.25 -0.77
C 2.48 -0.24 1.21
C -1.21 0.62 -1.67
H 3.80 -1.32 2.54
F 2.03 -2.23 4.17
H -3.14 1.34 -3.55
H -3.75 -0.31 -3.82
H -0.35 -1.50 3.51

Rotational constants (GHz): 1.471, 0.287, 0.269

CC(=O)/C=C\[C@@H](O)c1ccc(F)cc1, C11H11FO2:

25
CC(=O)/C=C\[C@@H](O)c1ccc(F)cc1
O 0.42 -2.07 2.35
H -2.58 -2.60 2.91
H -2.03 -2.51 0.22
H 0.36 0.24 1.27
F 0.88 4.32 -3.16
C 1.72 1.20 -1.54
H -1.01 3.93 -1.46
C 1.81 2.30 -2.40
C -1.65 -3.15 2.78
H -1.16 1.97 0.06
C 0.54 -0.12 0.25
C -0.69 -2.36 1.94
H -1.08 -0.79 -1.12
H -1.90 -4.09 2.27
H -1.21 -3.37 3.75
H 1.67 -1.47 0.96
C 0.81 3.25 -2.34
C -0.26 3.16 -1.47
H 2.63 2.42 -3.09
H 2.49 0.44 -1.56
C -0.64 -0.99 -0.15
C 0.66 1.07 -0.66
O 1.74 -0.86 0.22
C -0.33 2.06 -0.63
C -1.18 -1.97 0.60

Rotational constants (GHz): 2.286, 0.277, 0.260